**Bonds broken and formed, calculated (gas phase, 298.15 K, bond dissociation enthalpies in kJ/mol, from a machine-learned potential, ±2 kJ/mol)**

CC(=O)OCC(=O)OCC#N + hydrogen bromide, Br → CC(=O)OCC(=O)OCBr + hydrogen cyanide, C#N: ΔH 29.2 kJ/mol
  broken: C-C in CC(=O)OCC(=O)OCC#N 478.6, Br-H in hydrogen bromide, Br 364.7
  formed: C-Br in CC(=O)OCC(=O)OCBr 285.8, C-H in hydrogen cyanide, C#N 528.3

CC(C)c1ccc(Br)cn1 + ammonia, N → NBr + 2-isopropylpyridine, CC(C)c1ccccn1: ΔH 100.1 kJ/mol
  broken: Br-C in CC(C)c1ccc(Br)cn1 344.0, N-H in ammonia, N 448.6
  formed: Br-N in NBr 217.8, C-H in 2-isopropylpyridine, CC(C)c1ccccn1 474.7

CC(=O)Nc1cc(C#N)on1 + ammonia, N → N#CN + CC(=O)Nc1ccon1: ΔH 24.0 kJ/mol
  broken: C-C in CC(=O)Nc1cc(C#N)on1 561.3, N-H in ammonia, N 448.6
  formed: C-N in N#CN 489.3, C-H in CC(=O)Nc1ccon1 496.6

CCC(Br)CC(=O)O + bromine, BrBr → O=C(O)CC(Br)CCBr + hydrogen bromide, Br: ΔH -41.8 kJ/mol
  broken: C-H in CCC(Br)CC(=O)O 427.9, Br-Br in bromine, BrBr 192.5
  formed: C-Br in O=C(O)CC(Br)CCBr 297.5, H-Br in hydrogen bromide, Br 364.7